Computed forces (±9 meV/Å), one bond to hydrogen stretched or pressed. Atoms in the order of the SMILES, hydrogens last

molecule	bond	relaxed length (Å)	length (Å)	force on H, away from its neighbour (meV/Å)	energy above the relaxed shape (meV)
C/N=C(\CS)CC(=O)O	C1–H10	1.090	1.002	3727	150
C=C[C@H](O/C=C\C(=C)C)C(=O)O	C2–H15	1.082	1.299	-4192	559